**Calculated heats of reaction (isolated molecules, 298.15 K, machine-learned potential, ±0.7 kcal/mol)**

| reaction | type | reaction enthalpy (kcal/mol) | Gibbs energy of reaction (kcal/mol) |
| --- | --- | --- | --- |
| CCC=C=CCc1cccs1 + [H][H] -> CCC=CCCc1cccs1 | hydrogenation of the C=C bond | -40.4 | -31.3 |
| CCC=C=CCc1cccs1 + ClCl -> CCC=C=CCc1cc(Cl)cs1 + Cl | chlorination of the aromatic ring | -28.0 | -27.3 |